Computed enthalpies of isomers (isolated molecules, 298.15 K, machine-learned potential, ±1.4 kJ/mol)

**C7H10O3**

isomer                   enthalpy above the lowest of these (kJ/mol)
COC(=O)[C@@H]1C=C(OC)C1  0.0
CO[C@@H]1C=C(OC(C)=O)C1  5.7

**C13H11Cl**

isomer                     enthalpy above the lowest of these (kJ/mol)
C#CC/C=C/C=C/c1ccc(Cl)cc1  0.0
C#CC/C=C\C=C\c1ccc(Cl)cc1  8.2
C#CC/C=C/C=C\c1ccc(Cl)cc1  8.8
C#CC/C=C\C=C/c1ccc(Cl)cc1  18.3